Distorted molecules, calculated positions (Å) and forces (meV/Å, ±9). Atoms in the order of the SMILES, hydrogens last

FC/C=C/CBr

Energy above the relaxed shape: 167 meV

F1: at (-2.643, 0.203, -1.265); force (715, -442, 275)
C2: at (-1.736, -0.645, -0.554); force (-2481, 1140, 1399)
C3: at (-0.695, 0.166, 0.102); force (1290, -380, -588)
C4: at (0.603, -0.068, -0.160); force (191, 1131, 867)
C5: at (1.738, 0.701, 0.491); force (-193, -681, -1866)
Br6: at (2.777, -0.476, 1.596); force (246, -220, 313)
H7: at (-2.391, -1.134, 0.208); force (596, 177, -547)
H8: at (-1.378, -1.361, -1.231); force (663, -863, -910)
H9: at (-0.975, 0.934, 0.801); force (-216, 116, 137)
H10: at (0.915, -0.814, -0.850); force (2, -598, -502)
H11: at (2.446, 1.113, -0.264); force (-599, -310, 591)
H12: at (1.338, 1.470, 1.088); force (-214, 930, 831)

Bond to hydrogen, length, relaxed length, force on H away from its neighbour:
C2–H7 1.117 1.089 -800
C2–H8 1.048 1.089 1403
C3–H9 1.076 1.084 228
C4–H10 1.063 1.085 746
C5–H11 1.114 1.085 -896
C5–H12 1.053 1.085 1232

CC(=O)N[C@@H]1CC[C@H]1CCl

Energy above the relaxed shape: 188 meV

C1: at (1.781, -2.752, 1.029); force (-2166, -360, -85)
C2: at (1.177, -1.388, 1.009); force (-474, 696, -292)
O3: at (1.730, -0.443, 1.535); force (261, 408, 251)
N4: at (-0.031, -1.215, 0.381); force (597, -1534, -7)
C5: at (-0.662, 0.034, 0.273); force (12, 1677, -21)
C6: at (-2.032, 0.108, -0.387); force (-1016, -780, 112)
C7: at (-1.658, 1.461, -0.979); force (319, 1098, 1076)
C8: at (-0.179, 1.106, -0.785); force (397, -1372, -222)
C9: at (0.810, 2.122, -0.312); force (-504, 365, -895)
Cl10: at (1.024, 3.405, -1.575); force (-93, -92, 208)
H11: at (2.774, -2.698, 0.722); force (1623, 50, -459)
H12: at (1.210, -3.445, 0.410); force (192, -49, -68)
H13: at (1.718, -3.107, 2.039); force (176, -202, 537)
H14: at (-0.435, -1.994, -0.112); force (76, 63, 34)
H15: at (-0.690, 0.533, 1.247); force (42, -146, -38)
H16: at (-2.908, 0.043, 0.281); force (360, 48, -345)
H17: at (-2.143, -0.654, -1.177); force (104, 243, 245)
H18: at (-1.960, 1.721, -1.962); force (-368, 42, -855)
H19: at (-1.928, 2.310, -0.313); force (81, -597, -303)
H20: at (0.202, 0.532, -1.665); force (-200, 564, 518)
H21: at (1.777, 1.717, -0.155); force (768, -456, 195)
H22: at (0.474, 2.608, 0.582); force (-185, 333, 411)

Bond to hydrogen, length, relaxed length, force on H away from its neighbour:
C1–H11 1.041 1.087 1686
C1–H12 1.091 1.087 -31
C1–H13 1.072 1.089 562
N4–H14 1.007 1.002 -96
C5–H15 1.095 1.090 -101
C6–H16 1.104 1.087 -497
C6–H17 1.103 1.091 -354
C7–H18 1.061 1.086 907
C7–H19 1.112 1.089 -657
C8–H20 1.118 1.091 -766
C9–H21 1.060 1.085 904
C9–H22 1.072 1.086 552

C=C/C=C(/C(=O)[C@@H]1CO1)C(F)(F)F

Energy above the relaxed shape: 2492 meV

C1: at (-1.539, -2.580, 1.513); force (-226, 3375, -3100)
C2: at (-1.633, -1.275, 0.905); force (3632, -6651, 3014)
C3: at (-0.412, -0.648, 0.578); force (-1152, 5665, -1087)
C4: at (-0.411, 0.716, 0.175); force (3001, -5582, 829)
C5: at (0.960, 1.373, 0.064); force (-583, 382, 566)
O6: at (0.980, 2.541, 0.353); force (793, 840, 107)
C7: at (2.285, 0.704, -0.353); force (-92, 571, -981)
C8: at (2.199, -0.038, -1.684); force (1392, 966, -1331)
O9: at (2.302, -0.716, -0.459); force (587, -116, 283)
C10: at (-1.585, 1.460, -0.101); force (-543, 3277, -4608)
F11: at (-1.985, 2.252, 0.852); force (-535, 64, 270)
F12: at (-1.123, 2.302, -1.219); force (-1204, -661, 1661)
F13: at (-2.649, 0.857, -0.696); force (850, -50, 1401)
H14: at (-0.594, -3.061, 1.369); force (416, -325, 669)
H15: at (-2.424, -3.169, 1.591); force (-406, -263, 596)
H16: at (-2.559, -0.925, 0.795); force (-3115, 1986, -603)
H17: at (0.605, -0.861, 0.739); force (567, -1974, 450)
H18: at (3.283, 1.284, -0.097); force (-2354, -1346, -343)
H19: at (1.179, -0.162, -2.218); force (1993, 357, 800)
H20: at (3.245, 0.047, -2.319); force (-3023, -519, 1403)

Bond to hydrogen, length, relaxed length, force on H away from its neighbour:
C1–H14 1.070 1.082 423
C1–H15 1.066 1.080 526
C2–H16 0.996 1.077 3660
C3–H17 1.051 1.083 1017
C7–H18 1.182 1.083 -2722
C8–H19 1.158 1.083 -2163
C8–H20 1.227 1.081 -3340

C#CC/C=C/COC=C

Energy above the relaxed shape: 3808 meV

C1: at (1.219, -2.023, -3.404); force (7836, 3540, -16399)
C2: at (0.724, -2.226, -2.444); force (-6275, -2552, 12567)
C3: at (0.260, -2.503, -1.117); force (-164, -3264, 2345)
C4: at (-0.014, -1.395, -0.183); force (147, 3871, -933)
C5: at (0.039, -0.048, -0.552); force (2150, -3741, -1487)
C6: at (-0.102, 1.075, 0.354); force (-1672, 182, -2339)
O7: at (-0.565, 0.734, 1.589); force (444, -3366, -2082)
C8: at (-0.817, 1.718, 2.334); force (-2879, -8059, 7898)
C9: at (-0.761, 2.920, 2.288); force (4888, 4577, -11299)
H10: at (1.696, -1.789, -4.469); force (-1434, -744, 3291)
H11: at (1.049, -3.172, -0.580); force (-954, 1040, -983)
H12: at (-0.640, -3.217, -1.032); force (1073, 1029, -764)
H13: at (-0.220, -1.644, 0.851); force (-317, -26, -178)
H14: at (0.594, 0.245, -1.560); force (-1713, -775, 1922)
H15: at (-0.778, 1.761, -0.202); force (180, 185, 754)
H16: at (0.831, 1.504, 0.430); force (2126, 1452, 232)
H17: at (-1.161, 1.304, 3.373); force (344, 459, -1790)
H18: at (-1.023, 3.481, 2.948); force (-2840, 6292, 7516)
H19: at (-0.316, 3.351, 1.311); force (-938, -98, 1728)

Bond to hydrogen, length, relaxed length, force on H away from its neighbour:
C1–H10 1.190 1.061 -3666
C3–H11 1.166 1.093 -1696
C3–H12 1.152 1.092 -1532
C4–H13 1.083 1.082 -104
C5–H14 1.187 1.084 -2624
C6–H15 1.112 1.097 -372
C6–H16 1.030 1.096 2548
C8–H17 1.170 1.081 -1853
C9–H18 0.905 1.078 10204
C9–H19 1.157 1.079 -1857

CS(=O)(=O)[C@@H]1COC(=O)[C@@H]1c1ccc(N)cc1

Energy above the relaxed shape: 621 meV

C1: at (0.119, -2.087, 1.057); force (-374, 904, -1216)
S2: at (-1.568, -1.617, 0.773); force (222, -546, -1538)
O3: at (-2.381, -2.367, 1.662); force (-489, -501, 1013)
O4: at (-1.838, -1.732, -0.633); force (111, 232, -31)
C5: at (-1.763, 0.079, 1.243); force (720, 376, 153)
C6: at (-3.239, 0.434, 1.190); force (-190, -1149, -1870)
O7: at (-3.422, 0.999, -0.140); force (-918, -49, 383)
C8: at (-2.276, 1.393, -0.695); force (1221, -886, 1443)
O9: at (-2.156, 1.870, -1.766); force (-314, 619, -1218)
C10: at (-1.126, 1.125, 0.308); force (-1089, -311, -775)
C11: at (0.204, 0.869, -0.297); force (2051, 284, 1553)
C12: at (0.461, 0.269, -1.501); force (-3289, -191, -780)
C13: at (1.712, -0.055, -1.927); force (-364, -883, -3043)
C14: at (2.792, 0.259, -1.203); force (3818, 46, 1767)
N15: at (4.129, -0.122, -1.603); force (-4433, -1677, -827)
C16: at (2.636, 0.860, 0.064); force (-1347, -408, -1293)
C17: at (1.365, 1.158, 0.494); force (-1120, 318, 202)
H18: at (0.771, -1.540, 0.361); force (-205, -292, 369)
H19: at (0.138, -3.144, 0.883); force (-27, -535, -142)
H20: at (0.314, -1.872, 2.067); force (537, 229, 1286)
H21: at (-1.360, 0.133, 2.242); force (37, 78, 431)
H22: at (-3.500, 1.171, 1.895); force (-287, 820, 929)
H23: at (-3.912, -0.444, 1.250); force (453, 581, 99)
H24: at (-1.087, 2.044, 0.867); force (170, 501, 477)
H25: at (-0.440, 0.034, -2.116); force (1084, 83, 339)
H26: at (1.825, -0.494, -2.946); force (-44, 250, 1000)
H27: at (4.834, 0.383, -1.239); force (2572, 2101, 1490)
H28: at (4.191, -0.202, -2.589); force (242, -113, -696)
H29: at (3.466, 1.089, 0.651); force (1221, 305, 837)
H30: at (1.236, 1.642, 1.470); force (36, -188, -342)

Bond to hydrogen, length, relaxed length, force on H away from its neighbour:
C1–H18 1.099 1.085 -500
C1–H19 1.071 1.088 550
C1–H20 1.051 1.086 1382
C5–H21 1.079 1.087 417
C6–H22 1.053 1.089 1267
C6–H23 1.108 1.085 -730
C10–H24 1.076 1.098 682
C12–H25 1.116 1.080 -1080
C13–H26 1.115 1.082 -1017
N15–H27 0.941 1.007 3633
N15–H28 0.991 1.006 717
C16–H29 1.042 1.083 1511
C17–H30 1.097 1.083 -391

N#C[C@@H](Br)CC[N+](=O)[O-]

Energy above the relaxed shape: 588 meV

N1: at (-2.378, 1.948, 0.092); force (2656, -5251, 1476)
C2: at (-1.840, 0.895, 0.402); force (-3220, 6294, -1572)
C3: at (-1.133, -0.293, 0.735); force (1013, -875, 245)
Br4: at (-2.409, -1.701, 1.174); force (133, 37, -83)
C5: at (-0.213, -0.721, -0.404); force (-522, -3258, -1947)
C6: at (0.798, 0.257, -0.877); force (1121, 1775, 400)
N7: at (1.904, 0.388, 0.180); force (-979, -773, -751)
O8: at (3.000, -0.056, -0.082); force (415, 144, -137)
O9: at (1.537, 0.800, 1.264); force (100, 443, 458)
H10: at (-0.505, -0.151, 1.625); force (-479, 85, -169)
H11: at (-0.802, -0.986, -1.402); force (756, 418, 2289)
H12: at (0.327, -1.704, -0.094); force (-1002, 1599, -502)
H13: at (0.390, 1.274, -0.987); force (30, -335, 113)
H14: at (1.288, -0.008, -1.809); force (-23, -302, 181)

Bond to hydrogen, length, relaxed length, force on H away from its neighbour:
C3–H10 1.098 1.085 -400
C5–H11 1.189 1.090 -2389
C5–H12 1.164 1.088 -1950
C6–H13 1.101 1.088 -332
C6–H14 1.086 1.084 -92

O=C(O)C(O)(O)Cc1ccc(C(F)(F)F)cc1

Energy above the relaxed shape: 3970 meV

O1: at (-2.020, 3.142, 2.818); force (5479, -1703, -4173)
C2: at (-0.773, 2.864, 1.917); force (-14832, 1252, 9738)
O3: at (-0.113, 3.830, 1.856); force (7579, 5490, -2740)
C4: at (-0.793, 1.560, 1.486); force (1612, -4027, -2558)
O5: at (-1.972, 0.825, 1.501); force (430, 708, 56)
O6: at (0.189, 1.006, 2.324); force (382, -534, 106)
C7: at (-0.318, 1.662, 0.035); force (131, -887, -792)
C8: at (0.051, 0.312, -0.511); force (84, -3, -141)
C9: at (1.380, -0.117, -0.481); force (-39, 9, 14)
C10: at (1.731, -1.377, -0.947); force (-15, -2, -7)
C11: at (0.747, -2.220, -1.453); force (-12, 14, 14)
C12: at (1.155, -3.566, -1.972); force (-8, -61, -33)
F13: at (1.919, -3.460, -3.070); force (-14, 6, 24)
F14: at (0.106, -4.327, -2.294); force (22, 28, 9)
F15: at (1.876, -4.244, -1.069); force (-1, 17, -4)
C16: at (-0.580, -1.809, -1.490); force (31, 10, 7)
C17: at (-0.922, -0.549, -1.017); force (-38, 5, 1)
H18: at (-0.341, 4.631, 2.346); force (-940, -590, 353)
H19: at (-2.450, 1.076, 2.301); force (0, 358, 139)
H20: at (0.386, 0.126, 1.985); force (39, -97, -4)
H21: at (-1.120, 2.108, -0.553); force (-23, 11, 40)
H22: at (0.541, 2.327, 0.009); force (97, -9, -51)
H23: at (2.144, 0.545, -0.095); force (18, 0, 0)
H24: at (2.761, -1.701, -0.923); force (19, -2, 3)
H25: at (-1.339, -2.470, -1.881); force (1, 6, 3)
H26: at (-1.956, -0.233, -1.029); force (1, 2, -3)

Bond to hydrogen, length, relaxed length, force on H away from its neighbour:
O3–H18 0.966 0.966 -88
O5–H19 0.965 0.965 208
O6–H20 0.963 0.963 98
C7–H21 1.090 1.090 0
C7–H22 1.087 1.087 72
C9–H23 1.082 1.082 13
C10–H24 1.080 1.080 19
C16–H25 1.080 1.080 -5
C17–H26 1.081 1.081 0

CS[C@@H]1O[C@H]1C(C)=O

Energy above the relaxed shape: 183 meV

C1: at (-2.630, -1.547, -0.886); force (1254, -137, -515)
S2: at (-1.669, -1.488, 0.662); force (-873, -790, 128)
C3: at (-0.477, -0.343, 0.202); force (988, 1998, -890)
O4: at (0.680, -0.760, -0.557); force (-209, 196, 493)
C5: at (0.866, -0.365, 0.819); force (-450, -868, -537)
C6: at (1.650, 0.868, 1.099); force (-973, 429, -3021)
C7: at (1.881, 1.820, -0.069); force (-190, -1113, 273)
O8: at (2.065, 1.085, 2.177); force (1024, 325, 2834)
H9: at (-3.470, -2.214, -0.736); force (-103, 74, 36)
H10: at (-2.929, -0.542, -1.151); force (-374, 122, 53)
H11: at (-1.982, -1.923, -1.709); force (-497, 87, 653)
H12: at (-0.824, 0.667, -0.141); force (82, -1018, 340)
H13: at (1.066, -1.198, 1.470); force (125, -133, 295)
H14: at (2.540, 1.311, -0.767); force (224, 145, -72)
H15: at (2.295, 2.722, 0.321); force (356, 545, 75)
H16: at (0.971, 2.003, -0.613); force (-382, 137, -142)

Bond to hydrogen, length, relaxed length, force on H away from its neighbour:
C1–H9 1.083 1.087 39
C1–H10 1.082 1.087 204
C1–H11 1.113 1.086 -802
C3–H12 1.122 1.084 -1046
C5–H13 1.076 1.083 305
C7–H14 1.087 1.090 114
C7–H15 1.066 1.085 627
C7–H16 1.076 1.089 418